Computed enthalpies of isomers (gas phase, 298.15 K, machine-learned potential, ±0.008 eV)

C9H14O2

isomer: enthalpy above the lowest of these (eV)
COC/C=C(\C(C)=O)C1CC1: 0.000
COC/C=C(/C(C)=O)C1CC1: 0.034

C4H9NOS

C/C(=C/N)[S@](C)=O: 0.000
C/C(=C\N)[S@](C)=O: 0.035